# Calculated enthalpies of isomers (isolated molecules, 298.15 K)

## C14H24O3 (±1.1 kJ/mol)

isomer	enthalpy above the lowest of these (kJ/mol)
COC(=O)[C@H]1CCC[C@H](CO)[C@H]2CCC[C@@H]2C1	0.0
COC(=O)[C@H]1CCC[C@H](CO)[C@H]2CCC[C@H]2C1	8.7
COC(=O)[C@H]1CCC[C@H](CO)[C@@H]2CCC[C@H]2C1	10.6
COC(=O)[C@H]1CCC[C@H](CO)[C@@H]2CCC[C@@H]2C1	18.5

## C12H16O3 (±3 kJ/mol)

isomer	enthalpy above the lowest of these (kJ/mol)
CC(=O)O[C@H](CO)CCc1ccccc1	0.0
CC[C@H](OC(C)=O)c1ccc(OC)cc1	27.4
CC(C)(C)[C@H]1C(=O)OC[C@@H]1c1ccco1	46.1
C=C[C@H](OC/C=C\COC)c1ccco1	331.4

## C7H13NO (±0.8 kJ/mol)

isomer	enthalpy above the lowest of these (kJ/mol)
C=CCN/C=C\CCO	0.0
C=CCN/C=C/CCO	1.0

## C13H22 (±1 kJ/mol)

isomer	enthalpy above the lowest of these (kJ/mol)
C=C(C)[C@H]1CCC=C[C@@H]1C(C)(C)C	0.0
C=C(C)[C@H]1CCC=C[C@H]1C(C)(C)C	13.2

## C6H12BNO4 (±0.9 kJ/mol)

isomer	enthalpy above the lowest of these (kJ/mol)
CN(C)CC(=O)/C=C(\O)B(O)O	0.0
CN(C)CC(=O)/C=C(/O)B(O)O	7.6

## C6H12N2 (±0.8 kJ/mol)

isomer	enthalpy above the lowest of these (kJ/mol)
C=CCN/C=C\CN	0.0
C=CCN/C=C/CN	2.3